Molecules in contact, computed (isolated molecules, best geometry found, against the relaxed molecules far apart, ±0.1 kcal/mol)

pair	binding energy (kcal/mol)
[C-]#[N+]CF with thiophene, c1ccsc1	4.6
C#CCC(C)C with acetamide, CC(N)=O	4.8
OC1=CCC1 with furan, c1ccoc1	4.7
N#C[C@@H](Br)CO with water, O	6.9
C#CC[SiH3] with benzonitrile, N#Cc1ccccc1	4.2
N[C@@H]([SiH3])C(=O)O with benzonitrile, N#Cc1ccccc1	5.6